Bond strengths, calculated (gas phase, 298.15 K, from a machine-learned potential, ±0.5 kcal/mol):

N=C(O)CCN

bond: radicals formed | bond dissociation enthalpy (kcal/mol)
- C-C: [CH2]C(=N)O + [CH2]N | 78.3
- C-N: [CH2]CC(=N)O + [NH2] | 87.8
- C-H: N=C(O)[CH]CN + [H] | 93.1
- C-H: N=C(O)C[CH]N + [H] | 93.3
- C-C: N=[C]O + [CH2]CN | 98.0
- N-H: [N]=C(O)CCN + [H] | 99.4
- N-H: [NH]CCC(=N)O + [H] | 101.2
- O-H: N=C([O])CCN + [H] | 102.8
- C-O: N=[C]CCN + [OH] | 108.8

CS(=O)(=O)c1ccns1

- C-S: [CH3] + O=[S](=O)c1ccns1 | 73.2
- C-S: C[S](=O)=O + [c]1ccns1 | 83.1
- C-H: [CH2]S(=O)(=O)c1ccns1 + [H] | 104.3
- C-H: CS(=O)(=O)c1c[c]ns1 + [H] | 111.7
- C-H: CS(=O)(=O)c1[c]cns1 + [H] | 118.0

OCCC=NCCl

- C-Cl: [CH2]N=CCCO + [Cl] | 72.0
- C-N: [N]=CCCO + [CH2]Cl | 74.0
- C-C: [CH2]O + [CH2]C=NCCl | 75.8
- C-H: OCCC=N[CH]Cl + [H] | 88.2
- C-H: OC[CH]C=NCCl + [H] | 89.5
- C-C: [CH2]CO + [CH]=NCCl | 94.8
- C-O: [OH] + [CH2]CC=NCCl | 97.0
- C-H: O[CH]CC=NCCl + [H] | 97.7
- C-H: OCC[C]=NCCl + [H] | 98.1
- O-H: [O]CCC=NCCl + [H] | 107.8

OC=CC=NS

- N-S: [N]=CC=CO + [SH] | 59.9
- S-H: OC=CC=N[S] + [H] | 79.1
- O-H: [O]C=CC=NS + [H] | 82.1
- C-H: OC=C[C]=NS + [H] | 100.5
- C-H: O[C]=CC=NS + [H] | 109.8
- C-H: OC=[C]C=NS + [H] | 109.8
- C-C: [CH]=CO + [CH]=NS | 114.1
- C-O: [OH] + [CH]=CC=NS | 116.6

CCC=NCS(C)(=O)=O

- C-S: [CH2]N=CCC + C[S](=O)=O | 60.9
- C-S: CCC=NC[S](=O)=O + [CH3] | 72.8
- C-N: CCC=[N] + [CH2]S(C)(=O)=O | 78.1
- C-C: [CH3] + [CH2]C=NCS(C)(=O)=O | 79.2
- C-H: C[CH]C=NCS(C)(=O)=O + [H] | 87.1
- C-H: CCC=N[CH]S(C)(=O)=O + [H] | 91.5
- C-C: [CH2]C + [CH]=NCS(C)(=O)=O | 93.3
- C-H: CC[C]=NCS(C)(=O)=O + [H] | 98.8
- C-H: [CH2]CC=NCS(C)(=O)=O + [H] | 102.0
- C-H: [CH2]S(=O)(=O)CN=CCC + [H] | 104.6

C1CC2CCC2CNO1

- N-H: C1CC2CCC2C[N]O1 + [H] | 87.8
- C-H: [CH]1NOCCC2CCC12 + [H] | 92.8
- C-H: C1C[C]2CCC2CNO1 + [H] | 95.8
- C-H: [CH]1CC2CCC2CNO1 + [H] | 95.9
- C-H: C1CC2CC[C]2CNO1 + [H] | 96.2
- C-H: [CH]1CONCC2CCC12 + [H] | 98.0
- C-H: [CH]1CC2CNOCCC12 + [H] | 99.3
- C-H: [CH]1CC2CCONCC12 + [H] | 100.0